# Calculated enthalpies of isomers of C6H5F3N2O5S (isolated molecules, 298.15 K, ±0.03 eV)

isomer: enthalpy above the lowest of these (eV)
- CS(=O)(=O)Cc1nnoc1C(=O)OC(F)(F)F: 2.100
- NC(=O)NS(=O)(=O)c1cc(OC(F)(F)F)co1: 0.724
- NS(=O)(=O)c1cc(OC(F)(F)F)c(C(=O)O)[nH]1: 0.000